Enthalpies of isomers (calculated, isolated molecules, 298.15 K):

C7H10N2O (±0.5 kcal/mol):

| isomer | relative enthalpy (kcal/mol) |
| --- | --- |
| CC(C)c1cnc(O)cn1 | 0.0 |
| CCc1cnc(CO)cn1 | 10.3 |
| COc1ccnc(CN)c1 | 15.5 |

C6H10N4O (±0.5 kcal/mol):

| isomer | relative enthalpy (kcal/mol) |
| --- | --- |
| CC(=O)Nc1ncc(CN)[nH]1 | 0.0 |
| CC(=O)NCCn1cncn1 | 11.9 |
| NNCOc1ncccc1N | 38.8 |
| Nc1cccc(NCNO)n1 | 41.6 |
| CNc1cc(N)cc(NO)n1 | 42.1 |
| Cc1c(O)nnc(NN)c1C | 46.4 |
| OCCNNc1cnccn1 | 49.9 |
| CN(C)Cc1cc(O)nnn1 | 63.2 |
| CN(C)c1cnc(NO)cn1 | 64.1 |
| NCCCOc1ccnnn1 | 66.1 |
| CC(C)c1cn(/C=N\O)nn1 | 75.4 |
| CCc1cn(C/C=N/O)nn1 | 77.4 |

C5H13N3 (±0.18 kcal/mol):

| isomer | relative enthalpy (kcal/mol) |
| --- | --- |
| CN(/C=C/CN)CN | 0.0 |
| CN(/C=C\CN)CN | 5.3 |

C9H11NO3S (±0.2 kcal/mol):

| isomer | relative enthalpy (kcal/mol) |
| --- | --- |
| CS(=O)(=O)[C@@H]1N[C@H]1Oc1ccccc1 | 0.0 |
| CS(=O)(=O)[C@@H]1N[C@@H]1Oc1ccccc1 | 2.2 |

C5H7N3O (±0.4 kcal/mol):

| isomer | relative enthalpy (kcal/mol) |
| --- | --- |
| Nc1ccc(CO)nn1 | 0.0 |
| COc1ccc(N)nn1 | 3.9 |
| Nc1ncccc1NO | 10.4 |
| OCCc1ccnnn1 | 26.4 |
| OCCc1cnnnc1 | 29.8 |
| C=CN(N)c1cnoc1 | 56.5 |

C10H8N2O4 (±0.7 kcal/mol):

| isomer | relative enthalpy (kcal/mol) |
| --- | --- |
| COC(=O)N(C(=O)O)c1ccc(C#N)cc1 | 0.0 |
| CC(=O)ON(C(=O)O)c1ccc(C#N)cc1 | 36.9 |
| COC(=O)c1cc2cccc([N+](=O)[O-])c2[nH]1 | 65.4 |
| COC(=O)c1cccc2cc([N+](=O)[O-])[nH]c12 | 66.8 |
| CC(=O)Oc1cc2cccc([N+](=O)[O-])c2[nH]1 | 67.6 |
| C#CCN(C(=O)O)c1ccc([N+](=O)[O-])cc1 | 107.5 |

C7H10O5 (±0.2 kcal/mol):

| isomer | relative enthalpy (kcal/mol) |
| --- | --- |
| CC(=O)O/C(O)=C/C(=O)CCO | 0.0 |
| CC(=O)O/C(O)=C\C(=O)CCO | 8.7 |

C17H29NOS (±0.3 kcal/mol):

| isomer | relative enthalpy (kcal/mol) |
| --- | --- |
| C=C[C@@H]1C[C@@H]2CCCS[C@H]2CC[C@@]1(O)NCC1CCC1 | 0.0 |
| C=C[C@@H]1C[C@@H]2CCCS[C@@H]2CC[C@@]1(O)NCC1CCC1 | 2.6 |
| C=C[C@@H]1C[C@H]2CCCS[C@@H]2CC[C@@]1(O)NCC1CCC1 | 3.6 |
| C=C[C@@H]1C[C@H]2CCCS[C@@H]2CC[C@]1(O)NCC1CCC1 | 3.8 |